Bond strengths of CC=C=CC(=O)OC (calculated, isolated molecules, 298.15 K, some bonds left out, machine-learned potential, ±0.02 eV):

bond: radicals formed; bond dissociation enthalpy (eV)
C-C: [CH3] (methyl radical) + [CH]=C=CC(=O)OC; 3.443
C-C: [CH]=C=CC + CO[C]=O; 3.614
C-H: C[C]=C=CC(=O)OC + [H] (hydrogen atom); 3.712
C-H: [CH2]C=C=CC(=O)OC + [H] (hydrogen atom); 3.880
C-H: CC=C=[C]C(=O)OC + [H] (hydrogen atom); 3.997
C-H: [CH2]OC(=O)C=C=CC + [H] (hydrogen atom); 4.294
C-O: CC=C=C[C]=O + C[O] (methoxy radical); 4.306